**Electron affinities of radicals, computed (isolated molecules, 298.15 K, ±1.8 kJ/mol)**

radical,anion,electron affinity (kJ/mol)
[CH2]C(=O)C=CF,[CH2-]C(=O)C=CF,208.2